## Enthalpies of isomers (computed, gas phase, 298.15 K)

### C8H14N2O2 (±0.2 kcal/mol)

isomer,enthalpy above the lowest of these (kcal/mol)
CC(C)(C/C=N/O)[C@H]1CN1C=O,0.0
CC(C)(C/C=N\O)[C@H]1CN1C=O,0.2

### C9H13NO (±0.2 kcal/mol)

isomer,enthalpy above the lowest of these (kcal/mol)
C=C[C@H]1C[C@@H]1/C=C\NC(C)=O,0.0
C=C[C@H]1C[C@H]1/C=C\NC(C)=O,1.0
C=C[C@H]1C[C@H]1/C=C/NC(C)=O,2.9
C=C[C@H]1C[C@@H]1/C=C/NC(C)=O,3.1

### C9H12O2 (±0.5 kcal/mol)

isomer,enthalpy above the lowest of these (kcal/mol)
C#C[C@H]1C[C@H](C(C)C)C(=O)O1,0.0
O=C(O)CCC=C=CC1CC1,9.8
CC#CC(=O)C(=O)C(C)(C)C,12.1
C=C(C)COC(=O)CC#CC,12.3
CC#C/C=C\[C@H](C=O)COC,36.1
CC#CC[C@H](CC=O)[C@@H]1CO1,37.9